**Conformers (computed, gas phase, atoms numbered as in the SMILES, hydrogens last, from a machine-learned potential, ±0.4 kJ/mol)**

**C[C@@H]1C[C@@H](C(C)(C)CF)SCO1**

conformer: shape, ΔE (kJ/mol)
- 1: C3-C4-C5-C6 79°; C4-C5-C8-F9 62°; C1 on C2 equatorial; C5 on C4 axial, 0.0
- 2: C3-C4-C5-C6 59°; C4-C5-C8-F9 174°; C1 on C2 axial; C5 on C4 equatorial, 0.7
- 3: C3-C4-C5-C6 -51°; C4-C5-C8-F9 60°, 5.8
- 4: C3-C4-C5-C6 -70°; C4-C5-C8-F9 64°; C1 on C2 equatorial; C5 on C4 axial, 6.6
- 5: C3-C4-C5-C6 -68°; C4-C5-C8-F9 65°; C1 on C2 axial; C5 on C4 equatorial, 9.8

**CC(=O)Nc1ccc(-c2cccs2)o1**

- 1: C1-C2-N4-C5 -178°; C2-N4-C5-C6 0°; C7-C8-C9-C10 180°, 0.0
- 2: C1-C2-N4-C5 179°; C2-N4-C5-C6 0°; C7-C8-C9-C10 0°, 0.9
- 3: C1-C2-N4-C5 0°; C2-N4-C5-C6 0°; C7-C8-C9-C10 -179°, 9.7
- 4: C1-C2-N4-C5 0°; C2-N4-C5-C6 -179°; C7-C8-C9-C10 180°, 13.7
- 5: C1-C2-N4-C5 0°; C2-N4-C5-C6 179°; C7-C8-C9-C10 0°, 14.3

**O=C(/C=C/CC1CC1)CS**

- 1: O1-C2-C3-C4 -2°; C3-C4-C5-C6 124°; C4-C5-C6-C7 153°; O1-C2-C9-S10 -107°; C2-C9-S10-H22 61°, 0.0
- 2: O1-C2-C3-C4 -177°; C3-C4-C5-C6 4°; C4-C5-C6-C7 -154°; O1-C2-C9-S10 97°; C2-C9-S10-H22 -58°, 0.6
- 3: O1-C2-C3-C4 4°; C3-C4-C5-C6 118°; C4-C5-C6-C7 -154°; O1-C2-C9-S10 109°; C2-C9-S10-H22 -59°, 0.7
- 4: O1-C2-C3-C4 180°; C3-C4-C5-C6 -3°; C4-C5-C6-C7 82°; O1-C2-C9-S10 -2°; C2-C9-S10-H22 3°, 0.8
- 5: O1-C2-C3-C4 174°; C3-C4-C5-C6 5°; C4-C5-C6-C7 -154°; O1-C2-C9-S10 99°; C2-C9-S10-H22 62°, 4.0

**O=C(/C=C\CC1CC1)CS**

- 1: O1-C2-C3-C4 -18°; C3-C4-C5-C6 107°; C4-C5-C6-C7 -152°; O1-C2-C9-S10 -103°; C2-C9-S10-H22 58°, 0.0
- 2: O1-C2-C3-C4 19°; C3-C4-C5-C6 -97°; C4-C5-C6-C7 -80°; O1-C2-C9-S10 103°; C2-C9-S10-H22 -60°, 1.2
- 3: O1-C2-C3-C4 19°; C3-C4-C5-C6 138°; C4-C5-C6-C7 80°; O1-C2-C9-S10 103°; C2-C9-S10-H22 -59°, 1.3
- 4: O1-C2-C3-C4 -17°; C3-C4-C5-C6 93°; C4-C5-C6-C7 82°; O1-C2-C9-S10 5°; C2-C9-S10-H22 -5°, 2.2